Reaction enthalpies from bond strengths (calculated, gas phase, 298.15 K, bond dissociation enthalpies in kJ/mol, machine-learned potential, ±2 kJ/mol):

CCCOCCN + N → NCCCOCCN + [H][H]; broken C-H in CCCOCCN 425.2, N-H in N 448.6; formed C-N in NCCCOCCN 358.7, H-H in [H][H] 435.4; ΔH 873.8 - 794.1 = 79.7 kJ/mol

C1CN1 + BrBr → BrN1CC1 + Br; broken N-H in C1CN1 391.7, Br-Br in BrBr 192.5; formed N-Br in BrN1CC1 191.2, H-Br in Br 364.7; ΔH 584.2 - 555.9 = 28.3 kJ/mol

CC(=O)OC(CC#N)N(C)C + Cl → CC(=O)OC(CC#N)N(C)CCl + [H][H]; broken C-H in CC(=O)OC(CC#N)N(C)C 394.8, Cl-H in Cl 431.1; formed C-Cl in CC(=O)OC(CC#N)N(C)CCl 335.1, H-H in [H][H] 435.4; ΔH 825.9 - 770.5 = 55.4 kJ/mol

CC#Cc1cccc(NC(C)=O)c1 + [H][H] → C#Cc1cccc(NC(C)=O)c1 + C; broken C-C in CC#Cc1cccc(NC(C)=O)c1 515.5, H-H in [H][H] 435.4; formed C-H in C#Cc1cccc(NC(C)=O)c1 546.6, C-H in C 438.0; ΔH 950.9 - 984.6 = -33.7 kJ/mol